Proton affinities, calculated (gas phase, 298.15 K, machine-learned potential, ±0.5 kcal/mol)

**CCC=Cc1ncsn1**

ion formed,atom,proton affinity (kcal/mol)
CCC=Cc1nsc[nH+]1,N,213.1
CCC=Cc1ncs[nH+]1,N,211.3

**N#CCC=C=CS**

ion formed,atom,proton affinity (kcal/mol)
[NH+]#CCC=C=CS,N,189.8
N#CCC=C=C[SH2+],S,187.6

**CN(C)C(=O)Cc1ccc(N)cc1**

ion formed,atom,proton affinity (kcal/mol)
CN(C)C(=[OH+])Cc1ccc(N)cc1,O,228.6
CN(C)C(=O)Cc1ccc([NH3+])cc1,N,214.0

**C#CCNC(=O)OCC(C)C**

ion formed,atom,proton affinity (kcal/mol)
C#CCNC(=[OH+])OCC(C)C,O,210.7
C#CCNC(=O)[OH+]CC(C)C,O,183.7

**FCC1CCO1**

ion formed,atom,proton affinity (kcal/mol)
FCC1CC[OH+]1,O,195.5

**C=CCNc1cccc(CO)c1**

ion formed,atom,proton affinity (kcal/mol)
C=CC[NH2+]c1cccc(CO)c1,N,223.7
C=CCNc1cccc(C[OH2+])c1,O,197.6

**CN(C)N1CCC(Cc2ccccc2)CC1=O**

ion formed,atom,proton affinity (kcal/mol)
C[NH+](C)N1CCC(Cc2ccccc2)CC1=O,N,231.6
CN(C)N1CCC(Cc2ccccc2)CC1=[OH+],O,230.5